## Bonds broken and formed (calculated, isolated molecules, 298.15 K, bond dissociation enthalpies in kJ/mol, ±2 kJ/mol)

CP(C)CN(C=O)CC#N + O (water) -> CP(C)CN(CC#N)C(=O)O + [H][H] (hydrogen)
Broken: C-H in CP(C)CN(C=O)CC#N 397, O-H in O (water) 496
Formed: C-O in CP(C)CN(CC#N)C(=O)O 453, H-H in [H][H] (hydrogen) 435
ΔH = 893 - 888 = 5 kJ/mol

CP(C)CN(C=O)CCC(=O)O + Cl (hydrogen chloride) -> CP(C)CCl + O=CNCCC(=O)O
Broken: C-N in CP(C)CN(C=O)CCC(=O)O 373, Cl-H in Cl (hydrogen chloride) 431
Formed: C-Cl in CP(C)CCl 333, N-H in O=CNCCC(=O)O 466
ΔH = 804 - 799 = 5 kJ/mol

CS(=O)(=O)CN(C=O)CCc1ccccc1 + N (ammonia) -> CS(=O)(=O)CN(C=O)CCN + c1ccccc1 (benzene)
Broken: C-C in CS(=O)(=O)CN(C=O)CCc1ccccc1 437, N-H in N (ammonia) 449
Formed: C-N in CS(=O)(=O)CN(C=O)CCN 364, C-H in c1ccccc1 (benzene) 471
ΔH = 886 - 835 = 51 kJ/mol

C[Si](C)(C)CN(C=O)Cc1ccco1 + CCl (chloromethane) -> CCN(C=O)C[Si](C)(C)C + Clc1ccco1 (2-chlorofuran)
Broken: C-C in C[Si](C)(C)CN(C=O)Cc1ccco1 437, C-Cl in CCl (chloromethane) 350
Formed: C-C in CCN(C=O)C[Si](C)(C)C 344, C-Cl in Clc1ccco1 (2-chlorofuran) 423
ΔH = 787 - 767 = 20 kJ/mol